Calculated conformers of CC(=O)CC/C=C/c1ccco1 (isolated molecules, atoms numbered as in the SMILES, hydrogens last, machine-learned potential, ±0.1 kcal/mol)

conformer: shape | energy above the lowest (kcal/mol)
- 1: C1-C2-C4-C5 -158°; C2-C4-C5-C6 73°; C4-C5-C6-C7 -106°; C6-C7-C8-C9 -179° | 0.00
- 2: C1-C2-C4-C5 -167°; C2-C4-C5-C6 68°; C4-C5-C6-C7 115°; C6-C7-C8-C9 -179° | 0.05
- 3: C1-C2-C4-C5 180°; C2-C4-C5-C6 179°; C4-C5-C6-C7 119°; C6-C7-C8-C9 -180° | 0.10
- 4: C1-C2-C4-C5 117°; C2-C4-C5-C6 -66°; C4-C5-C6-C7 108°; C6-C7-C8-C9 -179° | 0.34
- 5: C1-C2-C4-C5 172°; C2-C4-C5-C6 -68°; C4-C5-C6-C7 -114°; C6-C7-C8-C9 4° | 0.99